Calculated positions (Å), relaxed molecules. Atoms in the order of the SMILES, hydrogens last

atom x y z
O1 2.10 -2.98 2.77
C2 0.96 -2.96 2.42
O3 -0.03 -3.62 3.02
C4 0.48 -2.17 1.19
O5 -0.68 -2.27 0.86
C6 1.51 -1.38 0.45
C7 0.88 -0.40 -0.52
C8 0.11 0.67 0.23
O9 0.09 0.71 1.45
C10 -0.60 1.68 -0.57
C11 -0.70 1.78 -1.94
C12 -1.48 2.89 -2.34
C13 -1.96 3.60 -1.27
S14 -1.47 2.93 0.22
H15 -0.83 -3.43 2.51
H16 2.15 -2.09 -0.08
H17 2.14 -0.88 1.18
H18 1.64 0.09 -1.13
H19 0.20 -0.90 -1.20
H20 -0.23 1.09 -2.62
H21 -1.69 3.15 -3.37
H22 -2.58 4.48 -1.28

Bonds of each atom but hydrogen, with their lengths:
O1: C2 1.19
C2: O1 1.19, O3 1.33, C4 1.54
O3: C2 1.33, H15 0.97
C4: C2 1.54, O5 1.21, C6 1.49
O5: C4 1.21
C6: C4 1.49, C7 1.52, H16 1.09, H17 1.09
C7: C6 1.52, C8 1.52, H18 1.09, H19 1.08
C8: C7 1.52, O9 1.22, C10 1.47
O9: C8 1.22
C10: C8 1.47, C11 1.38, S14 1.72
C11: C10 1.38, C12 1.41, H20 1.08
C12: C11 1.41, C13 1.37, H21 1.08
C13: C12 1.37, S14 1.71, H22 1.08
S14: C10 1.72, C13 1.71

Double bonds: O1=C2, C4=O5, C8=O9
Aromatic bonds: C10:C11, C10:S14, C11:C12, C12:C13, C13:S14

SMILES: O=C(O)C(=O)CCC(=O)c1cccs1

---

atom x y z
C1 -1.55 1.06 0.95
C2 -0.97 -0.01 0.40
C3 0.49 -0.08 0.07
C4 0.73 -0.38 -1.40
N5 1.06 -1.23 0.84
O6 2.02 -0.93 1.51
H7 -0.98 1.94 1.19
H8 -2.61 1.07 1.16
H9 -1.55 -0.89 0.17
H10 1.01 0.83 0.39
H11 0.32 0.41 -2.01
H12 0.25 -1.32 -1.67
H13 1.80 -0.46 -1.60

Bonds of each atom but hydrogen, with their lengths:
C1: C2 1.34, H7 1.08, H8 1.08
C2: C1 1.34, C3 1.50, H9 1.08
C3: C2 1.50, C4 1.52, N5 1.50, H10 1.10
C4: C3 1.52, H11 1.08, H12 1.09, H13 1.09
N5: C3 1.50, O6 1.21
O6: N5 1.21

Double bonds: C1=C2, N5=O6

SMILES: C=C[C@H](C)N=O